Geometry and vibrations of Nc1ccc(/C=N\C(=O)CC(F)(F)F)cc1, C10H9F3N2O, calculated (isolated molecules, Å, at the energy minimum):

Harmonic vibrations (cm^-1): 20, 34, 46, 87, 112, 126, 150, 195, 228, 325, 337, 345, 351, 378, 405, 419, 465, 500, 524, 534, 541, 570, 641, 665, 671, 699, 739, 807, 831, 842, 863, 870, 898, 950, 957, 984, 990, 1028, 1088, 1107, 1146, 1156, 1197, 1210, 1241, 1295, 1322, 1329, 1341, 1369, 1406, 1437, 1457, 1482, 1561, 1623, 1652, 1671, 1707, 1773, 3077, 3103, 3132, 3173, 3182, 3189, 3221, 3586, 3695
Zero-point energy: 478.8 kJ/mol
Entropy at 298.15 K (vibrations below 60 cm^-1 counted as 60): 503.3 J/(mol K)
Rotational constants (GHz): 0.915, 0.292, 0.248

25
Nc1ccc(/C=N\C(=O)CC(F)(F)F)cc1 C10H9F3N2O
N 1.5871 -3.7154 -0.7781
C 1.3904 -2.4767 -0.1981
C 2.4791 -1.6916 0.1956
C 2.2693 -0.4320 0.7255
C 0.9814 0.0968 0.8681
C 0.8731 1.4588 1.3921
N -0.1209 2.2579 1.4004
C -1.3718 1.9863 0.8592
O -2.3185 1.6188 1.5102
C -1.4428 2.3441 -0.6165
C -2.7368 1.9563 -1.2810
F -2.9776 0.6453 -1.1807
F -2.6745 2.2419 -2.5924
F -3.7860 2.6069 -0.7872
C -0.1062 -0.7020 0.4877
C 0.0967 -1.9641 -0.0378
H 2.4629 -4.1640 -0.5752
H 0.8046 -4.3451 -0.7490
H 3.4848 -2.0745 0.0832
H 3.1201 0.1640 1.0303
H 1.7952 1.8523 1.8168
H -1.3042 3.4180 -0.7312
H -0.6298 1.8474 -1.1463
H -1.1211 -0.3611 0.6273
H -0.7544 -2.5685 -0.3227